# Reaction enthalpies from bond strengths (computed, gas phase, 298.15 K, bond dissociation enthalpies in kJ/mol, ±2 kJ/mol)

COC1CCN(F)C(=O)C1 + Br (hydrogen bromide) → CBr (bromomethane) + O=C1CC(O)CCN1F: ΔH -20.5 kJ/mol
  broken: C-O in COC1CCN(F)C(=O)C1 359.6, Br-H in Br (hydrogen bromide) 364.7
  formed: C-Br in CBr (bromomethane) 293.5, O-H in O=C1CC(O)CCN1F 451.3